## Conformers of C=C[C@H](N/C=C/CCl)c1ccc(C(F)(F)F)cc1 (calculated, gas phase, atoms numbered as in the SMILES, hydrogens last, ±0.1 kcal/mol)

| conformer | shape | ΔE (kcal/mol) |
| --- | --- | --- |
| 1 | C1-C2-C3-N4 -118°; C2-C3-N4-C5 163°; C3-N4-C5-C6 16°; C5-C6-C7-Cl8 112°; C2-C3-C9-C10 -86° | 0.00 |
| 2 | C1-C2-C3-N4 15°; C2-C3-N4-C5 165°; C3-N4-C5-C6 16°; C5-C6-C7-Cl8 114°; C2-C3-C9-C10 -91° | 0.97 |
| 3 | C1-C2-C3-N4 -133°; C2-C3-N4-C5 78°; C3-N4-C5-C6 -14°; C5-C6-C7-Cl8 -113°; C2-C3-C9-C10 -111° | 1.45 |
| 4 | C1-C2-C3-N4 -120°; C2-C3-N4-C5 174°; C3-N4-C5-C6 -147°; C5-C6-C7-Cl8 -114°; C2-C3-C9-C10 -93° | 1.47 |
| 5 | C1-C2-C3-N4 -12°; C2-C3-N4-C5 172°; C3-N4-C5-C6 -9°; C5-C6-C7-Cl8 110°; C2-C3-C9-C10 -99° | 1.48 |